Calculated positions (nm), a relaxed molecule. Atoms in no particular order

Positions:
H1 0.0782 0.0821 0.0895
H2 0.1891 -0.0093 -0.0892
H3 0.2301 -0.2138 0.0421
H4 0.0752 -0.3300 -0.1980
H5 -0.1727 0.0747 -0.0872
N6 -0.0093 -0.0418 -0.1358
H7 -0.3232 0.4021 0.2378
H8 0.1749 -0.0958 -0.3163
H9 -0.2151 0.3744 0.3741
C10 -0.2185 0.3962 0.2675
H11 -0.0657 -0.0978 -0.1972
C12 -0.0203 0.1089 0.0539
C13 -0.1489 0.2933 0.1908
O14 0.0822 -0.2686 -0.2718
C15 0.1297 -0.1883 0.0097
H16 0.2721 -0.2047 -0.2156
C17 -0.0727 0.0490 -0.0551
C18 0.1219 -0.0938 -0.1078
H19 -0.1735 0.4941 0.2515
H20 -0.0762 -0.2174 0.0414
C21 0.0248 -0.2434 0.0704
C22 -0.0916 0.2084 0.1264
H23 0.0376 -0.3130 0.1520
C24 0.1715 -0.1657 -0.2331

SMILES: C=C[C@@H](CO)N/C=C/C#CC